# Calculated reaction energies (isolated molecules, 298.15 K, machine-learned potential, ±3 kJ/mol)

{"reaction": "CC(C)(C)c1cc(Br)[nH]n1 + C (methane) = CC (ethane) + CC(C)c1cc(Br)[nH]n1", "type": "exchange of groups with methane", "heat_of_reaction_kj_per_mol": 20.2}
{"reaction": "CC(CC(N)=O)N[N+](=O)[O-] + C (methane) = CC (ethane) + NC(=O)CCN[N+](=O)[O-]", "type": "exchange of groups with methane", "heat_of_reaction_kj_per_mol": 19.5}
{"reaction": "CS(=O)(=O)CNC(=O)NCC1CC1 + C (methane) = CC1CC1 (methylcyclopropane) + CNC(=O)NCS(C)(=O)=O", "type": "exchange of groups with methane", "heat_of_reaction_kj_per_mol": 22.0}
{"reaction": "CC(C)(C)c1csc(S(C)(=O)=O)n1 + ClCl (chlorine) = CC(C)(CCl)c1csc(S(C)(=O)=O)n1 + Cl (hydrogen chloride)", "type": "chlorination of a saturated carbon", "heat_of_reaction_kj_per_mol": -121.4}